Tautomeric equilibria, computed (isolated molecules, 298.15 K, ±0.7 kcal/mol)

tautomer A: tautomer B, ΔH (A to B) (kcal/mol), ΔG (A to B) (kcal/mol), B at equilibrium (%)
CSc1ccc2ccc(NC(C)=O)nc2c1: C=C(O)Nc1ccc2ccc(SC)cc2n1, 19.8, 20.7, <1
CSc1ccc2ccc(NC(C)=O)nc2c1: C=C(O)N=c1ccc2ccc(SC)cc2[nH]1, 29.0, 29.9, <1
CSc1ccc2ccc(NC(C)=O)nc2c1: CSc1ccc2ccc(=NC(C)=O)[nH]c2c1, 4.8, 5.3, <1
CSc1ccc2ccc(NC(C)=O)nc2c1: CSc1ccc2ccc(N=C(C)O)nc2c1, 5.2, 6.1, <1